Tautomers, computed (isolated molecules, 298.15 K, ±1.7 kJ/mol)

tautomer A	tautomer B	ΔH (A to B) (kJ/mol)	ΔG (A to B) (kJ/mol)	B at equilibrium (%)
COS(=O)(=O)OCC=O	COS(=O)(=O)OC=CO	40	40	<1